Geometry, computed (isolated molecules, Å, at the energy minimum):

**C[C@]1(S)C[C@H]2CCCN[C@H]2N[C@@H](S)[C@@H]1O, C10H20N2OS2**

35
C[C@]1(S)C[C@H]2CCCN[C@H]2N[C@@H](S)[C@@H]1O C10H20N2OS2
H 0.1019 -1.9420 2.8734
H -0.8603 -0.1460 -3.5374
H -1.6592 -2.1214 -2.0417
H 0.6284 -1.2894 -2.0491
C 2.0299 0.5733 0.3738
C -0.6607 -1.1840 -0.3824
H 1.6643 2.5903 -0.8762
O 1.6002 1.7094 2.4093
C 0.9326 1.0709 1.3320
N 1.7031 -0.4919 -0.5314
C -1.8949 -1.3797 -1.2730
S -1.0021 0.7092 3.2399
H 0.0106 1.1937 3.9637
C 0.7923 -1.2214 2.4375
H 2.4785 -0.6497 -1.1561
H -1.8087 -0.9988 1.3871
H 0.2909 1.7829 0.8063
H -0.2883 -2.1643 -0.0761
H 2.8452 0.2181 1.0060
C -1.1299 0.5228 -2.7052
H 1.4842 -0.9003 3.2150
S 2.8073 2.0731 -0.4072
H 0.7776 1.1067 -2.3176
H -2.6735 0.6418 -1.2261
H 1.3569 -1.7061 1.6414
C 0.4448 -0.5664 -1.2380
C 0.0186 -0.0248 1.8976
H -3.1227 -0.2675 -2.6578
C -1.0568 -0.3985 0.8659
H -1.3966 1.4897 -3.1306
N 0.0031 0.7143 -1.7944
C -2.3078 -0.0788 -1.9580
H -1.5506 0.5280 0.5713
H -2.7205 -1.7830 -0.6844
H 2.1622 2.3897 2.0226

Rotational constants (GHz): 0.574, 0.461, 0.313

**C[C@]1(S)C[C@H]2CCCN[C@@H]2N[C@H](S)[C@H]1O, C10H20N2OS2**

35
C[C@]1(S)C[C@H]2CCCN[C@@H]2N[C@H](S)[C@H]1O C10H20N2OS2
H -1.4239 1.9464 1.8740
H 0.9696 -1.8909 -2.1246
C 0.3736 -3.1900 -0.4968
H 1.2794 2.8002 -2.4713
C -1.2428 1.1206 1.1894
C 0.4005 -0.7782 1.0660
C 0.3514 -3.1789 1.0293
H 1.4552 -0.8792 1.3542
C -1.1126 1.7643 -0.2178
H -2.8713 -0.1225 2.4415
H -1.6334 1.1444 -0.9521
H 2.0887 -1.9129 -0.7709
C 0.3281 1.9468 -0.7336
C 0.2722 2.6905 -2.0706
H 1.3759 -3.2323 1.4094
H -0.6544 -3.2533 -0.8649
H 2.0551 0.6463 -0.5016
H -1.2664 3.6172 0.2573
H 1.2357 2.2549 1.4341
S 1.2359 3.0872 0.3829
H -1.2397 -1.9346 1.3147
H -0.6828 -0.6796 -0.7695
N -0.2611 -1.9734 1.5836
N -0.0836 0.4348 1.6928
H -0.3216 2.1130 -2.7808
H 1.2200 0.4803 -2.0267
C 0.3653 -0.6690 -0.4535
C 1.0254 -1.9202 -1.0349
C 1.0612 0.5952 -0.9512
O -1.8215 2.9840 -0.2159
S -2.8362 0.1660 1.1347
H -0.1795 3.6739 -1.9707
H 0.9017 -4.0736 -0.8600
H -0.1829 0.2690 2.6859
H -0.1812 -4.0462 1.4174

Rotational constants (GHz): 0.695, 0.393, 0.314

**CCc1cc(C(=O)OC)c(C(F)(F)F)o1, C9H9F3O3**

24
CCc1cc(C(=O)OC)c(C(F)(F)F)o1 C9H9F3O3
F 1.9517 -0.4118 -2.6166
H 2.8581 3.4670 -0.4375
C 0.4096 0.3627 0.0426
C 1.3070 1.5021 0.2940
C 3.3397 2.5181 -0.2188
O 2.4246 1.4377 -0.4340
H 3.6823 2.5188 0.8123
O 1.0491 2.3897 1.0686
H -3.8552 0.1059 0.8616
C 1.7037 -1.2405 -1.6011
C -0.8916 0.2302 0.6228
C 0.5870 -0.7444 -0.7319
F 2.8390 -1.3849 -0.9156
H -2.4813 -2.6357 0.7830
H 4.1632 2.3370 -0.8989
O -0.5022 -1.5402 -0.6710
H -1.3535 0.9315 1.2937
F 1.3928 -2.4275 -2.1187
C -3.6275 -0.8738 1.2784
C -1.4041 -0.9354 0.1599
H -3.1835 -0.7286 2.2620
H -3.1557 -1.8165 -0.6070
H -4.5635 -1.4123 1.4069
C -2.6896 -1.6489 0.3654

Rotational constants (GHz): 0.776, 0.469, 0.310

**COCC(C)(C)C(C)C, C8H18O**

27
COCC(C)(C)C(C)C C8H18O
H -0.6249 0.0021 -2.1621
C -0.0691 -1.3779 1.5318
H -2.3148 0.0665 0.5001
H 0.4218 -1.6943 2.4523
H -2.2258 1.2190 -0.8304
H 0.4222 2.6284 0.1451
H 0.8347 -1.3837 -3.4379
H 0.8485 0.5845 3.1888
H 0.1755 -2.1065 0.7612
O 1.0868 -0.8904 -1.4422
C 0.4471 1.8363 -0.6014
H 0.5415 -2.7026 -2.2840
H -0.8021 0.9569 2.7149
C -0.2861 0.5836 -0.1189
H 1.4866 1.6078 -0.8322
H 1.4607 -0.0359 0.9219
H -0.0258 2.2223 -1.5063
H -0.8820 -1.3076 -1.0013
C -1.7594 0.9196 0.1100
C 1.1624 -1.8247 -2.4911
C 0.2313 0.9454 2.3661
H 2.1999 -2.1340 -2.5805
C -0.2380 -0.4510 -1.2387
H 0.5294 1.9714 2.1575
H -1.8707 1.7470 0.8090
H -1.1450 -1.4096 1.7117
C 0.3955 0.0274 1.1565

Rotational constants (GHz): 2.177, 1.117, 0.958

**CS[C@]1(C#N)Cc2ncnc(C(C)(C)C)c2[C@@]1(C=O)OC(F)(F)F, C15H16F3N3O2S**

40
CS[C@]1(C#N)Cc2ncnc(C(C)(C)C)c2[C@@]1(C=O)OC(F)(F)F C15H16F3N3O2S
N 0.5634 0.5352 4.7512
H -2.2512 -0.1084 -2.2108
F 1.1580 -2.7916 2.7845
C 1.8989 1.3318 -1.9745
C -0.2329 0.0918 1.3377
C 0.2662 1.2867 2.2627
C 0.3234 -0.2064 -1.2639
H -1.7136 -3.0624 -1.2898
F 1.5631 -2.2258 0.7539
H 2.4389 1.3657 2.0706
C 1.2057 -1.7695 1.9567
H -1.4384 2.6346 0.0373
O -0.0137 -1.1919 1.9592
H -0.1884 -3.1128 -2.9933
C -1.0268 3.3322 0.7626
H 1.1549 -2.7421 -1.9093
H 2.4420 1.7452 -2.8142
H -0.5979 -2.6504 -0.0065
C -0.5319 -1.3687 -1.7815
H 1.6426 2.8868 1.6822
C 0.4407 0.8553 3.6469
H -2.0754 -1.7035 -0.2609
C 0.4702 0.3347 0.0271
C 1.5565 1.8058 1.6094
S -0.9916 2.6226 2.4171
N 2.1659 1.8551 -0.7772
O -2.3695 0.5572 0.3164
H -2.2601 -0.2178 2.1838
H -1.6901 4.1900 0.8532
C -1.5692 -0.7712 -2.7426
H 0.9068 -1.7724 -3.3686
N 1.0477 0.3551 -2.2492
H -2.1501 -1.5797 -3.1877
C -1.2637 -2.2281 -0.7514
C 0.4032 -2.3032 -2.5664
H -0.0448 3.6824 0.4542
H -1.0788 -0.2142 -3.5380
C 1.4287 1.3382 0.1946
C -1.7651 0.1565 1.2752
F 2.1766 -0.9425 2.3492

Rotational constants (GHz): 0.312, 0.243, 0.197

**COC(=O)[C@H](Cc1ccnnc1C)OC(F)(F)F, C10H11F3N2O3**

29
COC(=O)[C@H](Cc1ccnnc1C)OC(F)(F)F C10H11F3N2O3
C 0.4809 -1.6244 0.0950
C -0.9241 1.7131 -1.1524
N 2.0630 -2.4525 1.7037
N 1.2785 -3.4949 1.9734
C 0.1090 3.5609 -2.1318
C -0.3235 -2.7064 0.3772
F -1.7123 0.2508 2.4200
H 1.0563 4.0785 -2.0447
H -0.0382 3.1888 -3.1420
C -0.6986 0.5596 -0.1874
H -0.1400 0.9212 0.6760
C 1.6931 -1.5402 0.8034
C 0.0666 -0.5643 -0.8826
H -1.2740 -2.8441 -0.1195
O -1.9169 1.8982 -1.7965
O -1.9478 0.0123 0.2226
C 0.1234 -3.6170 1.3307
H 0.9339 -0.1323 -1.3792
F -2.5574 1.8670 1.2954
H 3.4894 -0.5337 1.2878
H 2.2068 0.5543 0.7329
H -0.5891 -0.9843 -1.6459
F -3.6608 0.0262 1.5308
H 3.0690 -0.4445 -0.4282
O 0.1828 2.4646 -1.2070
C 2.6688 -0.4224 0.5862
H -0.4617 -4.4853 1.5993
H -0.7163 4.2149 -1.8659
C -2.4608 0.5359 1.3488

Rotational constants (GHz): 0.557, 0.314, 0.233